**Reaction thermochemistry (calculated, isolated molecules, 298.15 K, ±1 kcal/mol)**

| reaction | ΔH (kcal/mol) | ΔG (kcal/mol) |
| --- | --- | --- |
| C#Cc1nc2ccc(Cc3ccccc3)cc2[nH]1 + C → C#C + Cc1nc2ccc(Cc3ccccc3)cc2[nH]1 | 3.7 | 3.2 |
| C#Cc1nc2ccc(Cc3ccccc3)cc2[nH]1 + ClCl → C#Cc1nc2ccc(Cc3ccccc3Cl)cc2[nH]1 + Cl | -30.1 | -29.1 |
| C#Cc1nc2ccc(Cc3ccccc3)cc2[nH]1 + ClCl → C#Cc1nc2ccc(C(Cl)c3ccccc3)cc2[nH]1 + Cl | -28.4 | -27.6 |
| C#Cc1nc2ccc(Cc3ccccc3)cc2[nH]1 + ClCl → C#Cc1nc2ccc(Cc3cccc(Cl)c3)cc2[nH]1 + Cl | -29.6 | -28.7 |
| C#Cc1nc2ccc(Cc3ccccc3)cc2[nH]1 + [H][H] → C=Cc1nc2ccc(Cc3ccccc3)cc2[nH]1 | -44.9 | -36.2 |
| C#Cc1nc2ccc(Cc3ccccc3)cc2[nH]1 + O[N+](=O)[O-] → C#Cc1nc2ccc(Cc3cccc([N+](=O)[O-])c3)cc2[nH]1 + O | -30.7 | -28.9 |
| C#Cc1nc2ccc(Cc3ccccc3)cc2[nH]1 + O[N+](=O)[O-] → C#Cc1nc2ccc(Cc3ccccc3[N+](=O)[O-])cc2[nH]1 + O | -29.1 | -27.0 |
| C#Cc1nc2ccc(Cc3ccccc3)cc2[nH]1 + C → C#Cc1nc2ccc(C)cc2[nH]1 + Cc1ccccc1 | 2.7 | -1.2 |